Distorted molecules: computed positions (Å) and forces (eV/Å, ±0.009); atoms in the order of the SMILES, hydrogens last

**COC(=O)c1cc([N+](=O)[O-])on1**

Energy above the relaxed shape: 6.511 eV

16
positions, forces
C -1.851 1.644 -2.285 -3.056 -1.134 -7.293
O -0.840 1.217 -1.561 5.230 4.623 -1.261
C -1.030 0.282 -0.778 7.565 0.543 3.374
O -2.002 -0.271 -0.717 -7.418 -5.455 1.636
C 0.339 0.000 0.176 -14.754 2.347 -9.545
C 0.233 -0.959 0.969 -1.834 -8.444 7.325
C 1.509 -0.785 1.432 -10.449 -15.439 10.662
N 2.078 -1.636 2.631 2.365 1.633 -2.690
O 3.289 -1.306 2.638 -1.056 -1.395 1.711
O 1.482 -2.521 3.218 0.370 1.196 -0.523
O 2.081 0.004 0.940 14.359 13.626 -6.459
N 1.274 0.678 -0.098 6.995 3.966 -0.403
H -1.646 2.469 -3.062 0.569 -1.170 1.696
H -2.163 0.683 -3.037 0.285 2.552 1.923
H -2.708 1.934 -1.760 -1.181 0.180 1.088
H -0.581 -1.748 1.338 2.009 2.372 -1.243

**C=CCCC(=O)/C=C(\O)[N+](=O)[O-]**

Energy above the relaxed shape: 0.165 eV

21
positions, forces
C 0.217 3.702 -0.485 0.122 0.103 -0.020
C 1.343 2.990 -0.436 2.171 1.207 -0.232
C 1.452 1.508 -0.246 0.120 0.045 -0.021
C 0.124 0.795 -0.103 -0.049 0.008 0.019
C 0.261 -0.691 0.083 0.029 0.029 -0.010
O 1.367 -1.237 0.112 -0.009 -0.010 0.006
C -0.965 -1.468 0.226 -0.012 0.010 0.001
C -0.853 -2.800 0.392 0.019 -0.015 -0.005
O 0.247 -3.499 0.443 -0.021 0.000 -0.001
N -2.069 -3.638 0.538 0.024 -0.028 0.007
O -1.900 -4.830 0.699 -0.004 0.004 -0.002
O -3.143 -3.058 0.486 -0.028 0.016 0.001
H -0.760 3.249 -0.389 0.011 -0.026 0.004
H 0.247 4.772 -0.627 -0.012 -0.023 0.003
H 2.383 3.563 -0.550 -2.385 -1.315 0.261
H 2.070 1.303 0.630 -0.001 -0.002 0.007
H 2.003 1.079 -1.085 0.004 -0.004 -0.005
H -0.513 0.958 -0.977 -0.002 -0.001 0.000
H -0.445 1.179 0.750 0.005 -0.006 -0.012
H -1.937 -1.008 0.200 0.001 0.001 -0.001
H 0.971 -2.821 0.331 0.014 0.004 0.000